## Deprotonation enthalpies (computed, gas phase, 298.15 K, ±0.6 kcal/mol)

### CS(=O)(=O)C1CCCC(C(=O)O)O1

{"ion_formed": "CS(=O)(=O)C1CCCC(C(=O)[O-])O1", "atom": "O", "deprotonation_enthalpy_kcal_per_mol": 327.8}
{"ion_formed": "[CH2-]S(=O)(=O)C1CCCC(C(=O)O)O1", "atom": "C", "deprotonation_enthalpy_kcal_per_mol": 354.5}
{"ion_formed": "CS(=O)(=O)C1CCC[C-](C(=O)O)O1", "atom": "C", "deprotonation_enthalpy_kcal_per_mol": 356.6}
{"ion_formed": "CS(=O)(=O)[C-]1CCCC(C(=O)O)O1", "atom": "C", "deprotonation_enthalpy_kcal_per_mol": 358.7}

### CS(=O)(=O)C1CCCC(C(F)(F)F)O1

{"ion_formed": "[CH2-]S(=O)(=O)C1CCCC(C(F)(F)F)O1", "atom": "C", "deprotonation_enthalpy_kcal_per_mol": 361.5}
{"ion_formed": "CS(=O)(=O)[C-]1CCCC(C(F)(F)F)O1", "atom": "C", "deprotonation_enthalpy_kcal_per_mol": 363.9}